Enthalpies of isomers (calculated, isolated molecules, 298.15 K)

C13H18N2O (±0.3 kcal/mol)

| isomer | ΔH relative to the lowest isomer listed (kcal/mol) |
| --- | --- |
| C=C[C@H](N/C=C/COC)c1ccc(N)cc1 | 0.0 |
| C=C[C@H](N/C=C\COC)c1ccc(N)cc1 | 0.3 |

C7H7ClN2O2 (±0.5 kcal/mol)

| isomer | ΔH relative to the lowest isomer listed (kcal/mol) |
| --- | --- |
| CC(=O)Oc1ccnc(CCl)n1 | 8.0 |
| O=[N+]([O-])CNc1cccc(Cl)c1 | 74.1 |
| O=C(O)Cc1nccc(CCl)n1 | 0.0 |

C4H6N2O2 (±0.4 kcal/mol)

| isomer | ΔH relative to the lowest isomer listed (kcal/mol) |
| --- | --- |
| OCCc1cnon1 | 38.0 |
| OCNc1cnco1 | 0.0 |
| OCCc1cnno1 | 26.9 |

C12H15F (±0.2 kcal/mol)

| isomer | ΔH relative to the lowest isomer listed (kcal/mol) |
| --- | --- |
| CC(C)/C=C\c1cccc(CF)c1 | 2.0 |
| CC(C)/C=C/c1cccc(CF)c1 | 0.0 |

C14H19N (±0.7 kcal/mol)

| isomer | ΔH relative to the lowest isomer listed (kcal/mol) |
| --- | --- |
| C=C[C@H](Cc1ccccc1)N/C=C\CC | 16.4 |
| C=CCCN(C)/C=C/c1ccc(C)cc1 | 18.6 |
| C/N=C(/CC1CCC1)c1ccc(C)cc1 | 15.9 |
| CN(/C=C/Cc1ccccc1)CC1CC1 | 29.5 |
| Cc1ccc(/C=C/C=N/C(C)(C)C)cc1 | 0.0 |
| Cc1ccc(/C=C/N(C)CC2CC2)cc1 | 24.3 |

C8H16S (±0.4 kcal/mol)

| isomer | ΔH relative to the lowest isomer listed (kcal/mol) |
| --- | --- |
| SC1CCCCCCC1 | 10.4 |
| CSC1CCCCCC1 | 8.4 |
| CC(C)(C)[C@@H]1C[C@H](S)C1 | 18.7 |
| CC(C)(C)[C@H]1CCCS1 | 0.0 |
| CC(C)C1CCSCC1 | 1.6 |

C7H15N3O (±0.5 kcal/mol)

| isomer | ΔH relative to the lowest isomer listed (kcal/mol) |
| --- | --- |
| CN(C)[C@H]1NC(=O)[C@@H]1N(C)C | 0.2 |
| CN(C)NC(=O)NC1CCC1 | 0.0 |

C5H9NO3S (±0.2 kcal/mol)

| isomer | ΔH relative to the lowest isomer listed (kcal/mol) |
| --- | --- |
| C[S@](=O)[C@@H](O)/C=C/C(N)=O | 2.0 |
| C[S@](=O)[C@@H](O)/C=C\C(N)=O | 0.0 |
| C[S@](=O)[C@H](O)/C=C\C(N)=O | 2.5 |
| C[S@](=O)[C@H](O)/C=C/C(N)=O | 0.9 |